Bond lengths and angles of C=Cn1c(CSC2CCCCC2)cnc1NO, computed (isolated molecules, atoms numbered as in the SMILES, hydrogens last)

bond: length (Å)
C1=C2: 1.332
C2-N3: 1.409
N3:C4: 1.391
C4-C5: 1.480
C5-S6: 1.825
S6-C7: 1.820
C7-C8: 1.527
C8-C9: 1.526
C9-C10: 1.524
C10-C11: 1.524
C11-C12: 1.527
C4:C13: 1.364
C13:N14: 1.380
N14:C15: 1.306
C15-N16: 1.399
N16-O17: 1.440
C15:N3: 1.370
C12-C7: 1.527
C1-H18: 1.078
C1-H19: 1.080
C2-H20: 1.081
C5-H21: 1.091
C5-H22: 1.089
C7-H23: 1.095
C8-H24: 1.089
C8-H25: 1.094
C9-H26: 1.090
C9-H27: 1.094
C10-H28: 1.091
C10-H29: 1.094
C11-H30: 1.094
C11-H31: 1.091
C12-H32: 1.090
C12-H33: 1.095
C13-H34: 1.076
N16-H35: 1.013
O17-H36: 0.962

angle: value (degrees)
C1-C2-N3: 124.9
C2-N3-C4: 124.6
C2-N3-C15: 129.6
C4-N3-C15: 105.8
N3-C4-C5: 124.0
N3-C4-C13: 105.5
C5-C4-C13: 130.4
C4-C5-S6: 114.7
C5-S6-C7: 101.0
S6-C7-C8: 112.6
S6-C7-C12: 108.6
C8-C7-C12: 110.8
C7-C8-C9: 110.8
C8-C9-C10: 111.1